# Calculated enthalpies of homolysis (gas phase, 298.15 K, some bonds left out, machine-learned potential, ±0.5 kcal/mol)

## C=CC(OC(C)=O)S(C)(=O)=O

bond: radicals formed | enthalpy of homolysis (kcal/mol)
C-S: C=C[CH]OC(C)=O + C[S](=O)=O | 53.0
C-S: C=CC(OC(C)=O)[S](=O)=O + [CH3] | 71.3
C-O: C=C[CH]S(C)(=O)=O + CC([O])=O | 73.1
C-H: C=C[C](OC(C)=O)S(C)(=O)=O + [H] | 86.3
C-C: C=CC(O[C]=O)S(C)(=O)=O + [CH3] | 96.5
C-H: [CH2]C(=O)OC(C=C)S(C)(=O)=O + [H] | 98.9
C-C: [CH]=C + CC(=O)O[CH]S(C)(=O)=O | 101.9
C-H: [CH2]S(=O)(=O)C(C=C)OC(C)=O + [H] | 104.9
C-H: C=[C]C(OC(C)=O)S(C)(=O)=O + [H] | 111.5
C-H: [CH]=CC(OC(C)=O)S(C)(=O)=O + [H] | 112.5

## ON=CC1CCOCS1

N-O: [OH] + [N]=CC1CCOCS1 | 61.1
C-H: ON=C[C]1CCOCS1 + [H] | 80.4
O-H: [O]N=CC1CCOCS1 + [H] | 84.8
C-C: [CH]=NO + [CH]1CCOCS1 | 89.9
C-H: ON=CC1CCO[CH]S1 + [H] | 92.7
C-H: ON=CC1[CH]COCS1 + [H] | 100.1
C-H: ON=[C]C1CCOCS1 + [H] | 105.0

## CC(C)c1nccc(N(C)C)n1

C-N: C[N]c1ccnc(C(C)C)n1 + [CH3] | 78.6
C-C: [CH3] + C[CH]c1nccc(N(C)C)n1 | 78.8
C-H: C[C](C)c1nccc(N(C)C)n1 + [H] | 86.7
C-H: [CH2]N(C)c1ccnc(C(C)C)n1 + [H] | 91.1
C-N: CC(C)c1n[c]ccn1 + C[N]C | 98.3
C-C: C[CH]C + CN(C)c1ccn[c]n1 | 99.3
C-H: [CH2]C(C)c1nccc(N(C)C)n1 + [H] | 102.3
C-H: CC(C)c1n[c]cc(N(C)C)n1 + [H] | 106.5
C-H: CC(C)c1nc[c]c(N(C)C)n1 + [H] | 112.5

## C=Cc1nc(Br)c[nH]1

C-Br: C=Cc1n[c]c[nH]1 + [Br] | 85.1
N-H: C=CC1=NC(Br)=C[N]1 + [H] | 86.6
C-H: C=[C]c1nc(Br)c[nH]1 + [H] | 106.6
C-H: [CH]=Cc1nc(Br)c[nH]1 + [H] | 112.7
C-H: C=Cc1nc(Br)[c][nH]1 + [H] | 121.8
C-C: [CH]=C + Brc1c[nH][c]n1 | 123.3

## NC(C(=O)OCF)c1ccccc1

C-N: [NH2] + O=C([CH]c1ccccc1)OCF | 69.5
C-C: N[CH]c1ccccc1 + O=[C]OCF | 73.6
C-H: N[C](C(=O)OCF)c1ccccc1 + [H] | 73.8
C-C: N[CH]C(=O)OCF + [c]1ccccc1 | 81.2
C-O: NC(C([O])=O)c1ccccc1 + [CH2]F | 93.8
C-O: NC([C]=O)c1ccccc1 + [O]CF | 94.4
N-H: [NH]C(C(=O)OCF)c1ccccc1 + [H] | 101.4
C-H: NC(C(=O)O[CH]F)c1ccccc1 + [H] | 101.8
C-H: NC(C(=O)OCF)c1c[c]ccc1 + [H] | 112.7
C-H: NC(C(=O)OCF)c1[c]cccc1 + [H] | 113.0
C-H: NC(C(=O)OCF)c1cc[c]cc1 + [H] | 113.0
C-F: [CH2]OC(=O)C(N)c1ccccc1 + [F] | 114.9

## Cc1cccnc1CC(=O)O

C-C: [CH2]c1ncccc1C + O=[C]O | 82.0
C-H: Cc1cccnc1[CH]C(=O)O + [H] | 85.0
C-H: [CH2]c1cccnc1CC(=O)O + [H] | 90.5
C-C: Cc1[c]nccc1 + [CH2]C(=O)O | 95.4
C-C: [CH3] + O=C(O)Cc1[c]cccn1 | 104.5
C-H: Cc1cc[c]nc1CC(=O)O + [H] | 108.7
C-O: Cc1cccnc1C[C]=O + [OH] | 109.8
O-H: Cc1cccnc1CC([O])=O + [H] | 110.3
C-H: Cc1[c]ccnc1CC(=O)O + [H] | 112.3
C-H: Cc1c[c]cnc1CC(=O)O + [H] | 114.2